Calculated bonds broken and formed (gas phase, 298.15 K, bond dissociation enthalpies in kcal/mol, machine-learned potential, ±0.5 kcal/mol)

CC(CF)C1CC1 + S -> CS + FCCC1CC1; broken C-C in CC(CF)C1CC1 87.3, S-H in S 90.9; formed C-S in CS 74.4, C-H in FCCC1CC1 97.4; ΔH 178.2 - 171.8 = 6.4 kcal/mol